Computed bond lengths and angles (isolated molecules, atoms numbered as in the SMILES, hydrogens last)

CC(C)CN(c1cncnn1)[C@H]1C[C@H]2CCCC[C@@H]2CN1

| bond | length (Å) |
| --- | --- |
| C1-C2 | 1.524 |
| C2-C3 | 1.521 |
| C2-C4 | 1.530 |
| C4-N5 | 1.463 |
| N5-C6 | 1.374 |
| C6:C7 | 1.420 |
| C7:N8 | 1.312 |
| N8:C9 | 1.345 |
| C9:N10 | 1.319 |
| N10:N11 | 1.335 |
| N5-C12 | 1.462 |
| C12-C13 | 1.519 |
| C13-C14 | 1.525 |
| C14-C15 | 1.524 |
| C15-C16 | 1.525 |
| C16-C17 | 1.526 |
| C17-C18 | 1.525 |
| C18-C19 | 1.524 |
| C19-C20 | 1.518 |
| C20-N21 | 1.463 |
| N11:C6 | 1.337 |
| N21-C12 | 1.462 |
| C19-C14 | 1.528 |

| angle | value (degrees) |
| --- | --- |
| C1-C2-C3 | 111.0 |
| C1-C2-C4 | 108.6 |
| C3-C2-C4 | 112.7 |
| C2-C4-N5 | 115.1 |
| C4-N5-C6 | 117.4 |
| C4-N5-C12 | 118.4 |
| C6-N5-C12 | 116.5 |
| N5-C6-C7 | 122.4 |
| N5-C6-N11 | 118.3 |
| C7-C6-N11 | 119.3 |
| C6-C7-N8 | 121.1 |
| C7-N8-C9 | 115.4 |
| N8-C9-N10 | 126.0 |
| C9-N10-N11 | 118.7 |

CC(C)CN(c1cncnn1)[C@H]1C[C@@H]2CCCC[C@H]2CN1

| bond | length (Å) |
| --- | --- |
| C1-C2 | 1.523 |
| C2-C3 | 1.523 |
| C2-C4 | 1.529 |
| C4-N5 | 1.463 |
| N5-C6 | 1.374 |
| C6:C7 | 1.421 |
| C7:N8 | 1.312 |
| N8:C9 | 1.346 |
| C9:N10 | 1.318 |
| N10:N11 | 1.337 |
| N5-C12 | 1.463 |
| C12-C13 | 1.530 |
| C13-C14 | 1.526 |
| C14-C15 | 1.524 |
| C15-C16 | 1.526 |
| C16-C17 | 1.526 |
| C17-C18 | 1.526 |
| C18-C19 | 1.523 |
| C19-C20 | 1.522 |
| C20-N21 | 1.460 |
| N11:C6 | 1.335 |
| N21-C12 | 1.463 |
| C19-C14 | 1.528 |

| angle | value (degrees) |
| --- | --- |
| C1-C2-C3 | 111.1 |
| C1-C2-C4 | 112.0 |
| C3-C2-C4 | 108.9 |
| C2-C4-N5 | 114.3 |
| C4-N5-C6 | 116.5 |
| C4-N5-C12 | 124.0 |
| C6-N5-C12 | 118.3 |
| N5-C6-C7 | 123.5 |
| N5-C6-N11 | 116.9 |
| C7-C6-N11 | 119.7 |
| C6-C7-N8 | 120.8 |
| C7-N8-C9 | 115.5 |
| N8-C9-N10 | 126.2 |
| C9-N10-N11 | 118.6 |

CC(C)CN(c1cncnn1)[C@H]1C[C@@H]2CCCC[C@@H]2CN1

| bond | length (Å) |
| --- | --- |
| C1-C2 | 1.524 |
| C2-C3 | 1.522 |
| C2-C4 | 1.528 |
| C4-N5 | 1.466 |
| N5-C6 | 1.371 |
| C6:C7 | 1.421 |
| C7:N8 | 1.313 |
| N8:C9 | 1.344 |
| C9:N10 | 1.320 |
| N10:N11 | 1.332 |
| N5-C12 | 1.451 |
| C12-C13 | 1.523 |
| C13-C14 | 1.531 |
| C14-C15 | 1.530 |
| C15-C16 | 1.525 |
| C16-C17 | 1.524 |
| C17-C18 | 1.526 |
| C18-C19 | 1.529 |
| C19-C20 | 1.523 |
| C20-N21 | 1.462 |
| N11:C6 | 1.338 |
| N21-C12 | 1.460 |
| C19-C14 | 1.535 |

| angle | value (degrees) |
| --- | --- |
| C1-C2-C3 | 111.0 |
| C1-C2-C4 | 108.4 |
| C3-C2-C4 | 112.4 |
| C2-C4-N5 | 114.9 |
| C4-N5-C6 | 118.7 |
| C4-N5-C12 | 118.1 |
| C6-N5-C12 | 118.5 |
| N5-C6-C7 | 123.5 |
| N5-C6-N11 | 117.3 |
| C7-C6-N11 | 119.1 |
| C6-C7-N8 | 121.1 |
| C7-N8-C9 | 115.6 |
| N8-C9-N10 | 125.9 |
| C9-N10-N11 | 118.8 |

CC(C)CN[C@H](NC1(F)CCCCC1)c1ccncc1/C=N/O

| bond | length (Å) |
| --- | --- |
| C1-C2 | 1.525 |
| C2-C3 | 1.524 |
| C2-C4 | 1.532 |
| C4-N5 | 1.467 |
| N5-C6 | 1.456 |
| C6-N7 | 1.462 |
| N7-C8 | 1.415 |
| C8-F9 | 1.432 |
| C8-C10 | 1.517 |
| C10-C11 | 1.527 |
| C11-C12 | 1.525 |
| C12-C13 | 1.525 |
| C13-C14 | 1.527 |
| C6-C15 | 1.515 |
| C15:C16 | 1.390 |
| C16:C17 | 1.389 |
| C17:N18 | 1.335 |
| N18:C19 | 1.332 |
| C19:C20 | 1.398 |
| C20-C21 | 1.468 |
| C21=N22 | 1.277 |
| N22-O23 | 1.401 |
| C14-C8 | 1.519 |
| C20:C15 | 1.400 |

| angle | value (degrees) |
| --- | --- |
| C1-C2-C3 | 110.6 |
| C1-C2-C4 | 111.4 |
| C3-C2-C4 | 113.2 |
| C2-C4-N5 | 116.2 |
| C4-N5-C6 | 114.9 |
| N5-C6-N7 | 107.7 |
| N5-C6-C15 | 109.3 |
| N7-C6-C15 | 112.0 |
| C6-N7-C8 | 118.6 |
| N7-C8-F9 | 109.8 |
| N7-C8-C10 | 109.9 |
| N7-C8-C14 | 112.7 |
| F9-C8-C10 | 106.7 |
| F9-C8-C14 | 106.2 |